Enthalpies of isomers (computed, isolated molecules, 298.15 K, ±1.5 kJ/mol)

**C16H31NO2SSi**

isomer	enthalpy above the lowest of these (kJ/mol)
C[Si](C)(C)[C@@H]1COCCN[C@H]1S[C@@H]1CCC[C@H]2OCC[C@@H]21	0
C[Si](C)(C)[C@@H]1COCCN[C@@H]1S[C@H]1CCC[C@H]2OCC[C@H]12	2
C[Si](C)(C)[C@@H]1COCCN[C@@H]1S[C@@H]1CCC[C@@H]2OCC[C@H]21	5
C[Si](C)(C)[C@@H]1COCCN[C@@H]1S[C@H]1CCC[C@@H]2OCC[C@@H]21	6

**C7H9NO**

isomer	enthalpy above the lowest of these (kJ/mol)
C=C/C=C/C=C/C(N)=O	0
N#C/C=C\C=C\CCO	55
N#CC/C=C/C=C/CO	65
CO/C=C/C=C/CC#N	88
COC/C=C/C=C/C#N	100
C#CCCC(=O)/C=C\N	103
C#CC/C=C/C(=O)CN	162
C#CC/C=C/C=N/CO	212